Conformers (calculated, gas phase, atoms numbered as in the SMILES, hydrogens last, ±0.1 kcal/mol)

CC(=O)NC[C@H](N)c1ccco1

conformer: shape | energy above the lowest (kcal/mol)
1: C1-C2-N4-C5 169°; C2-N4-C5-C6 -89°; N4-C5-C6-N7 52°; C5-C6-N7-H20 165°; C5-C6-C8-C9 103° | 0.00
2: C1-C2-N4-C5 171°; C2-N4-C5-C6 -90°; N4-C5-C6-N7 -60°; C5-C6-N7-H20 168°; C5-C6-C8-C9 -113° | 0.28
3: C1-C2-N4-C5 176°; C2-N4-C5-C6 119°; N4-C5-C6-N7 50°; C5-C6-N7-H20 -82°; C5-C6-C8-C9 0° | 0.41
4: C1-C2-N4-C5 -173°; C2-N4-C5-C6 76°; N4-C5-C6-N7 -179°; C5-C6-N7-H20 66°; C5-C6-C8-C9 -128° | 1.36
5: C1-C2-N4-C5 -177°; C2-N4-C5-C6 78°; N4-C5-C6-N7 -179°; C5-C6-N7-H20 -176°; C5-C6-C8-C9 -130° | 1.40

CC(=O)NCCN

1: C1-C2-N4-C5 -180°; C2-N4-C5-C6 -146°; N4-C5-C6-N7 -56°; C5-C6-N7-H16 169° | 0.00
2: C1-C2-N4-C5 176°; C2-N4-C5-C6 153°; N4-C5-C6-N7 56°; C5-C6-N7-H16 -171° | 0.04
3: C1-C2-N4-C5 180°; C2-N4-C5-C6 83°; N4-C5-C6-N7 60°; C5-C6-N7-H16 169° | 1.01
4: C1-C2-N4-C5 179°; C2-N4-C5-C6 99°; N4-C5-C6-N7 -59°; C5-C6-N7-H16 64° | 1.23
5: C1-C2-N4-C5 178°; C2-N4-C5-C6 -81°; N4-C5-C6-N7 178°; C5-C6-N7-H16 172° | 1.64

CC(=O)O[C@H](N)CCCO

1: C1-C2-O4-C5 -179°; C2-O4-C5-N6 -73°; O4-C5-N6-H15 -61°; O4-C5-C7-C8 -75°; C5-C7-C8-C9 56° | 0.00
2: C1-C2-O4-C5 179°; C2-O4-C5-N6 61°; O4-C5-N6-H15 56°; O4-C5-C7-C8 -150°; C5-C7-C8-C9 -71°; hydrogen bond N6-H···O3 2.25 Å; hydrogen bond O10-H···N6 1.93 Å | 0.12
3: C1-C2-O4-C5 -179°; C2-O4-C5-N6 -159°; O4-C5-N6-H15 65°; O4-C5-C7-C8 -152°; C5-C7-C8-C9 -50°; hydrogen bond O10-H···N6 2.10 Å | 0.66
4: C1-C2-O4-C5 -175°; C2-O4-C5-N6 -76°; O4-C5-N6-H15 64°; O4-C5-C7-C8 -55°; C5-C7-C8-C9 -62° | 1.03
5: C1-C2-O4-C5 179°; C2-O4-C5-N6 -155°; O4-C5-N6-H15 60°; O4-C5-C7-C8 -173°; C5-C7-C8-C9 178° | 1.85

CC(=O)O[C@H](N)CN(C)C

1: C1-C2-O4-C5 -171°; C2-O4-C5-N6 -141°; O4-C5-N6-H15 65°; O4-C5-C7-N8 -58°; C5-C7-N8-C9 162° | 0.00
2: C1-C2-O4-C5 -178°; C2-O4-C5-N6 -72°; O4-C5-N6-H15 -58°; O4-C5-C7-N8 -62°; C5-C7-N8-C9 -144° | 0.38
3: C1-C2-O4-C5 179°; C2-O4-C5-N6 -72°; O4-C5-N6-H15 64°; O4-C5-C7-N8 -65°; C5-C7-N8-C9 73° | 0.95
4: C1-C2-O4-C5 179°; C2-O4-C5-N6 -155°; O4-C5-N6-H15 62°; O4-C5-C7-N8 -166°; C5-C7-N8-C9 152° | 1.85
5: C1-C2-O4-C5 180°; C2-O4-C5-N6 -155°; O4-C5-N6-H15 -61°; O4-C5-C7-N8 -162°; C5-C7-N8-C9 -68° | 2.30